Computed conformers (gas phase, atoms numbered as in the SMILES, hydrogens last, from a machine-learned potential, ±0.1 kcal/mol)

**O=C(Oc1nc2ccccc2o1)Oc1[nH]nc2ccccc12**

conformer: shape, ΔE (kcal/mol)
- 1: O1-C2-O3-C4 1°; C2-O3-C4-N5 -104°; O1-C2-O13-C14 0°; C2-O13-C14-N15 -2°; hydrogen bond N15-H···O1 2.09 Å, 0.00
- 2: O1-C2-O3-C4 -1°; C2-O3-C4-N5 -97°; O1-C2-O13-C14 0°; C2-O13-C14-N15 4°; hydrogen bond N15-H···O1 2.09 Å, 0.03
- 3: O1-C2-O3-C4 -177°; C2-O3-C4-N5 -103°; O1-C2-O13-C14 1°; C2-O13-C14-N15 0°; hydrogen bond N15-H···O1 2.10 Å, 1.51
- 4: O1-C2-O3-C4 -1°; C2-O3-C4-N5 105°; O1-C2-O13-C14 0°; C2-O13-C14-N15 -129°, 1.62

**O=C(Oc1nc2ncncc2o1)[C@H]1CCCCN1**

- 1: O1-C2-O3-C4 161°; C2-O3-C4-N5 -48°; O1-C2-C13-C14 8°; C2 on C13 equatorial, 0.00
- 2: O1-C2-O3-C4 3°; C2-O3-C4-N5 100°; O1-C2-C13-C14 -98°; C2 on C13 equatorial, 0.14
- 3: O1-C2-O3-C4 4°; C2-O3-C4-N5 93°; O1-C2-C13-C14 -100°; C2 on C13 equatorial, 0.18
- 4: O1-C2-O3-C4 5°; C2-O3-C4-N5 -112°; O1-C2-C13-C14 -101°; C2 on C13 equatorial, 0.43
- 5: O1-C2-O3-C4 -1°; C2-O3-C4-N5 -105°; O1-C2-C13-C14 90°; C2 on C13 equatorial, 1.06

**O=C(Oc1nc[nH]c1B(O)O)c1ccccc1**

- 1: O1-C2-O3-C4 -10°; C2-O3-C4-N5 -136°; N7-C8-B9-O10 164°; C8-B9-O10-H20 -11°; C8-B9-O11-H21 176°; hydrogen bond O10-H···O1 1.77 Å, 0.00
- 2: O1-C2-O3-C4 10°; C2-O3-C4-N5 73°; N7-C8-B9-O10 -3°; C8-B9-O10-H20 180°; C8-B9-O11-H21 -1°, 2.01
- 3: O1-C2-O3-C4 3°; C2-O3-C4-N5 -113°; N7-C8-B9-O10 3°; C8-B9-O10-H20 -180°; C8-B9-O11-H21 -178°, 6.24
- 4: O1-C2-O3-C4 -154°; C2-O3-C4-N5 -125°; N7-C8-B9-O10 178°; C8-B9-O10-H20 178°; C8-B9-O11-H21 180°, 11.37

**O=C(Oc1nc[nH]c1Oc1cncs1)[C@H]1C[C@H]2CCSC[C@@H]2C1**

- 1: O1-C2-O3-C4 -2°; C2-O3-C4-N5 -125°; N7-C8-O9-C10 -138°; C8-O9-C10-C11 -142°; O1-C2-C15-C16 -107°; C16 on C17 equatorial; C23 on C22 equatorial, 0.00
- 2: O1-C2-O3-C4 0°; C2-O3-C4-N5 -78°; N7-C8-O9-C10 126°; C8-O9-C10-C11 -22°; O1-C2-C15-C16 -104°; C16 on C17 equatorial; C23 on C22 equatorial, 0.76
- 3: O1-C2-O3-C4 1°; C2-O3-C4-N5 122°; N7-C8-O9-C10 135°; C8-O9-C10-C11 -23°; O1-C2-C15-C16 92°; C16 on C17 equatorial; C23 on C22 equatorial, 1.36
- 4: O1-C2-O3-C4 4°; C2-O3-C4-N5 -123°; N7-C8-O9-C10 55°; C8-O9-C10-C11 -123°; O1-C2-C15-C16 -103°; C16 on C17 equatorial; C23 on C22 equatorial, 1.86
- 5: O1-C2-O3-C4 6°; C2-O3-C4-N5 -87°; N7-C8-O9-C10 -127°; C8-O9-C10-C11 13°; O1-C2-C15-C16 165°; C16 on C17 equatorial; C23 on C22 equatorial, 2.26

**O=C(Oc1nc[nH]c1Oc1cncs1)[C@H]1C[C@@H]2CCSC[C@@H]2C1**

- 1: O1-C2-O3-C4 -1°; C2-O3-C4-N5 80°; N7-C8-O9-C10 -118°; C8-O9-C10-C11 15°; O1-C2-C15-C16 17°, 0.00
- 2: O1-C2-O3-C4 -2°; C2-O3-C4-N5 -125°; N7-C8-O9-C10 -143°; C8-O9-C10-C11 -138°; O1-C2-C15-C16 -107°, 3.06
- 3: O1-C2-O3-C4 4°; C2-O3-C4-N5 -115°; N7-C8-O9-C10 -155°; C8-O9-C10-C11 -119°; O1-C2-C15-C16 -22°, 3.15
- 4: O1-C2-O3-C4 0°; C2-O3-C4-N5 -129°; N7-C8-O9-C10 -139°; C8-O9-C10-C11 24°; O1-C2-C15-C16 139°, 3.90

**O=C(Oc1nc[nH]n1)c1cccnc1C(F)(F)F**

- 1: O1-C2-O3-C4 1°; C2-O3-C4-N5 -88°; O1-C2-C9-C10 42°; N13-C14-C15-F16 -25°, 0.00
- 2: O1-C2-O3-C4 -7°; C2-O3-C4-N5 -81°; O1-C2-C9-C10 -39°; N13-C14-C15-F16 24°, 0.05
- 3: O1-C2-O3-C4 2°; C2-O3-C4-N5 85°; O1-C2-C9-C10 140°; N13-C14-C15-F16 -100°, 0.24